# Conformers of NCCC=C=CCl (calculated, gas phase, atoms numbered as in the SMILES, hydrogens last, ±0.4 kJ/mol)

conformer,shape,relative energy (kJ/mol)
1,H8-N1-C2-C3 55°; N1-C2-C3-C4 -65°; C2-C3-C4-C5 102°,0.0
2,H8-N1-C2-C3 61°; N1-C2-C3-C4 -67°; C2-C3-C4-C5 -6°,0.3
3,H8-N1-C2-C3 75°; N1-C2-C3-C4 -59°; C2-C3-C4-C5 -104°,3.5
4,H8-N1-C2-C3 -176°; N1-C2-C3-C4 176°; C2-C3-C4-C5 112°,3.8
5,H8-N1-C2-C3 -176°; N1-C2-C3-C4 175°; C2-C3-C4-C5 114°,4.3